# Bond dissociation enthalpies (computed, isolated molecules, 298.15 K, ±0.5 kcal/mol)

## O=[N+]([O-])c1ncccc1-c1ccco1

bond: radicals formed | bond dissociation enthalpy (kcal/mol)
C-C: O=[N+]([O-])c1[c]cccn1 + [c]1ccco1 | 126.8
C-H: O=[N+]([O-])c1ncccc1-c1c[c]co1 + hydrogen atom, [H] | 120.5
C-H: O=[N+]([O-])c1ncccc1-c1[c]cco1 + hydrogen atom, [H] | 120.5
C-H: O=[N+]([O-])c1ncccc1-c1cc[c]o1 + hydrogen atom, [H] | 120.3
C-H: O=[N+]([O-])c1nc[c]cc1-c1ccco1 + hydrogen atom, [H] | 114.2
C-H: O=[N+]([O-])c1ncc[c]c1-c1ccco1 + hydrogen atom, [H] | 114.1
C-H: O=[N+]([O-])c1n[c]ccc1-c1ccco1 + hydrogen atom, [H] | 109.9
C-N: O=[N+][O-] + [c]1ncccc1-c1ccco1 | 62.4

## NCc1cccc(C=CCCO)c1

C-C: NCc1c[c]ccc1 + [CH]=CCCO | 117.0
C-H: NCc1[c]ccc(C=CCCO)c1 + hydrogen atom, [H] | 112.9
C-H: NCc1c[c]cc(C=CCCO)c1 + hydrogen atom, [H] | 112.6
C-H: NCc1cc[c]c(C=CCCO)c1 + hydrogen atom, [H] | 112.3
C-H: NCc1[c]c(C=CCCO)ccc1 + hydrogen atom, [H] | 111.2
C-H: NCc1cccc(C=[C]CCO)c1 + hydrogen atom, [H] | 108.1
O-H: NCc1cccc(C=CCC[O])c1 + hydrogen atom, [H] | 106.3
C-H: NCc1cccc([C]=CCCO)c1 + hydrogen atom, [H] | 104.3
C-C: [CH]=Cc1cccc(CN)c1 + [CH2]CO | 103.4
N-H: [NH]Cc1cccc(C=CCCO)c1 + hydrogen atom, [H] | 99.9
C-O: [CH2]CC=Cc1cccc(CN)c1 + hydroxyl radical, [OH] | 95.7
C-C: [CH2]N + OCCC=Cc1c[c]ccc1 | 95.3
C-H: NCc1cccc(C=CC[CH]O)c1 + hydrogen atom, [H] | 94.9
C-H: NCc1cccc(C=C[CH]CO)c1 + hydrogen atom, [H] | 83.4
C-H: N[CH]c1cccc(C=CCCO)c1 + hydrogen atom, [H] | 80.4
C-N: amino radical, [NH2] + [CH2]c1cccc(C=CCCO)c1 | 73.3
C-C: [CH2]C=Cc1cccc(CN)c1 + [CH2]O | 68.7

## COC1CCN(S(C)(=O)=O)CC1

C-H: [CH2]S(=O)(=O)N1CCC(OC)CC1 + hydrogen atom, [H] | 103.5
C-H: COC1[CH]CN(S(C)(=O)=O)CC1 + hydrogen atom, [H] | 101.4
C-H: [CH2]OC1CCN(S(C)(=O)=O)CC1 + hydrogen atom, [H] | 95.8
C-H: CO[C]1CCN(S(C)(=O)=O)CC1 + hydrogen atom, [H] | 95.7
C-H: COC1C[CH]N(S(C)(=O)=O)CC1 + hydrogen atom, [H] | 94.9
C-O: methoxy radical, C[O] + CS(=O)(=O)N1CC[CH]CC1 | 87.0
C-O: methyl radical, [CH3] + CS(=O)(=O)N1CCC([O])CC1 | 84.4
C-S: COC1CCN([S](=O)=O)CC1 + methyl radical, [CH3] | 73.5
N-S: COC1CC[N]CC1 + C[S](=O)=O | 73.0

## O=C(O)c1ccc2cccc(S)c2c1

C-H: O=C(O)c1[c]cc2cccc(S)c2c1 + hydrogen atom, [H] | 114.1
C-H: O=C(O)c1ccc2[c]ccc(S)c2c1 + hydrogen atom, [H] | 113.6
C-H: O=C(O)c1c[c]c2cccc(S)c2c1 + hydrogen atom, [H] | 113.4
C-H: O=C(O)c1ccc2cc[c]c(S)c2c1 + hydrogen atom, [H] | 112.9
C-H: O=C(O)c1ccc2c[c]cc(S)c2c1 + hydrogen atom, [H] | 112.7
C-H: O=C(O)c1[c]c2c(S)cccc2cc1 + hydrogen atom, [H] | 112.2
O-H: [O]C(=O)c1ccc2cccc(S)c2c1 + hydrogen atom, [H] | 109.4
C-O: O=[C]c1ccc2cccc(S)c2c1 + hydroxyl radical, [OH] | 109.1
C-C: O=[C]O + Sc1cccc2cc[c]cc12 | 106.9
C-S: O=C(O)c1ccc2ccc[c]c2c1 + sulfanyl radical, [SH] | 87.7
S-H: O=C(O)c1ccc2cccc([S])c2c1 + hydrogen atom, [H] | 78.8

## C=CC(OC=N)c1ccncc1

C-H: C=CC(OC=N)c1[c]cncc1 + hydrogen atom, [H] | 113.6
C-H: [CH]=CC(OC=N)c1ccncc1 + hydrogen atom, [H] | 111.9
C-H: C=[C]C(OC=N)c1ccncc1 + hydrogen atom, [H] | 109.4
C-H: C=CC(OC=N)c1c[c]ncc1 + hydrogen atom, [H] | 107.3
C-H: C=CC(O[C]=N)c1ccncc1 + hydrogen atom, [H] | 101.0
N-H: C=CC(OC=[N])c1ccncc1 + hydrogen atom, [H] | 99.1
C-O: C=CC([O])c1ccncc1 + [CH]=N | 99.1
C-C: vinyl radical, [CH]=C + N=CO[CH]c1ccncc1 | 86.7
C-C: C=C[CH]OC=N + [c]1ccncc1 | 85.7
C-H: C=C[C](OC=N)c1ccncc1 + hydrogen atom, [H] | 80.3
C-O: C=C[CH]c1ccncc1 + N=C[O] | 59.5

## NC(=O)C(O)C(=O)CF

N-H: [NH]C(=O)C(O)C(=O)CF + hydrogen atom, [H] | 116.1
O-H: NC(=O)C([O])C(=O)CF + hydrogen atom, [H] | 110.9
C-N: amino radical, [NH2] + O=[C]C(O)C(=O)CF | 103.7
C-F: [CH2]C(=O)C(O)C(N)=O + fluorine atom, [F] | 101.7
C-H: NC(=O)C(O)C(=O)[CH]F + hydrogen atom, [H] | 90.0
C-O: NC(=O)[CH]C(=O)CF + hydroxyl radical, [OH] | 88.0
C-C: NC(=O)C(O)[C]=O + [CH2]F | 85.8
C-H: NC(=O)[C](O)C(=O)CF + hydrogen atom, [H] | 76.9
C-C: NC(=O)[CH]O + O=[C]CF | 72.1
C-C: N[C]=O + O=C([CH]O)CF | 69.1

## O=C1CCC(F)CC1

C-F: O=C1CC[CH]CC1 + fluorine atom, [F] | 115.4
C-H: O=C1C[CH]C(F)CC1 + hydrogen atom, [H] | 99.7
C-H: O=C1CC[C](F)CC1 + hydrogen atom, [H] | 99.5
C-H: O=C1[CH]CC(F)CC1 + hydrogen atom, [H] | 92.1